Conformers (calculated, isolated molecules, atoms numbered as in the SMILES, hydrogens last, ±0.4 kJ/mol)

N#CC/C=C\C=C\c1ccccc1:

conformer  shape                                                  ΔE (kJ/mol)
1          C2-C3-C4-C5 121°; C4-C5-C6-C7 179°; C6-C7-C8-C9 -4°    0.0
2          C2-C3-C4-C5 -21°; C4-C5-C6-C7 179°; C6-C7-C8-C9 -170°  3.2
3          C2-C3-C4-C5 99°; C4-C5-C6-C7 -40°; C6-C7-C8-C9 169°    7.9
4          C2-C3-C4-C5 141°; C4-C5-C6-C7 41°; C6-C7-C8-C9 14°     10.9

CC(=O)c1ccccc1NN:

conformer  shape                                                                                     ΔE (kJ/mol)
1          C1-C2-C4-C5 1°; C8-C9-N10-N11 10°; C9-N10-N11-H20 -130°; hydrogen bond N10-H···O3 1.84 Å  0.0
2          C1-C2-C4-C5 149°; C8-C9-N10-N11 19°; C9-N10-N11-H20 37°                                   29.3

CC#CC=C=COc1ccccc1:

conformer  shape                               ΔE (kJ/mol)
1          C5-C6-O7-C8 9°; C6-O7-C8-C9 -129°   0.0
2          C5-C6-O7-C8 -8°; C6-O7-C8-C9 -62°   0.3
3          C5-C6-O7-C8 144°; C6-O7-C8-C9 158°  2.7
4          C5-C6-O7-C8 144°; C6-O7-C8-C9 -24°  3.1